A distorted molecule: calculated positions (nm) and forces (kJ/mol/nm, ±9); atoms in the order of the SMILES, hydrogens last

## C#CCC(=S)NC(C)=O

Energy above the relaxed shape: 26.6 kJ/mol

C1: at (-0.2373, 0.1434, -0.1794); force (-11, 9, -20)
C2: at (-0.1321, 0.0863, -0.1940); force (-52, 30, -45)
C3: at (-0.0043, 0.0167, -0.2045); force (130, -52, -136)
C4: at (0.0566, -0.0321, -0.0728); force (-1240, 766, 412)
S5: at (0.1941, -0.1208, -0.0794); force (-202, 124, 220)
N6: at (-0.0202, 0.0112, 0.0351); force (5833, -3631, 986)
C7: at (0.0047, -0.0113, 0.1754); force (-1047, 662, -706)
C8: at (0.1243, -0.0843, 0.2267); force (56, 14, -254)
O9: at (-0.0807, 0.0358, 0.2470); force (120, -88, 351)
H10: at (-0.3302, 0.1940, -0.1688); force (32, -19, -4)
H11: at (0.0697, 0.0820, -0.2510); force (-16, -7, -11)
H12: at (-0.0137, -0.0701, -0.2694); force (-12, 0, -31)
H13: at (-0.0982, 0.0597, 0.0182); force (-3524, 2187, -771)
H14: at (0.1184, -0.0838, 0.3350); force (-46, 26, -8)
H15: at (0.2158, -0.0365, 0.1923); force (-21, -23, 13)
H16: at (0.1265, -0.1860, 0.1882); force (1, 4, 4)